Vibrations (calculated, isolated molecules, harmonic)

COC/C(=N/Cc1ccc(OC)cc1)OC, C12H17NO3

Vibrational wavenumbers, cm⁻¹: 18, 27, 41, 67, 79, 101, 123, 143, 177, 192, 202, 247, 257, 270, 292, 347, 369, 379, 423, 434, 454, 489, 528, 558, 640, 650, 722, 727, 776, 810, 823, 839, 860, 940, 946, 977, 988, 1004, 1033, 1081, 1085, 1109, 1129, 1136, 1183, 1183, 1187, 1194, 1205, 1213, 1224, 1234, 1250, 1285, 1295, 1324, 1335, 1351, 1363, 1396, 1453, 1478, 1479, 1485, 1495, 1501, 1506, 1510, 1511, 1515, 1518, 1526, 1554, 1631, 1664, 1727, 3011, 3018, 3043, 3045, 3052, 3076, 3085, 3097, 3112, 3130, 3147, 3155, 3163, 3179, 3185, 3204, 3217
Zero-point energy: 731 kJ/mol
Entropy at 298.15 K (vibrations below 60 cm^-1 counted as 60): 545.8 J/(mol K)
Rotational constants (GHz): 0.889, 0.274, 0.265

COC/C(=N\Cc1ccc(OC)cc1)OC, C12H17NO3

Vibrational wavenumbers, cm⁻¹: 20, 38, 54, 71, 91, 113, 142, 161, 179, 193, 217, 252, 260, 265, 294, 325, 364, 393, 423, 437, 458, 472, 520, 572, 588, 646, 708, 733, 766, 821, 836, 849, 864, 945, 957, 980, 988, 1013, 1033, 1081, 1084, 1097, 1128, 1160, 1183, 1185, 1186, 1194, 1213, 1221, 1228, 1235, 1251, 1282, 1286, 1333, 1335, 1342, 1382, 1410, 1453, 1476, 1479, 1480, 1490, 1497, 1498, 1506, 1507, 1510, 1510, 1518, 1554, 1631, 1665, 1735, 3003, 3019, 3032, 3034, 3056, 3067, 3075, 3086, 3105, 3134, 3147, 3156, 3168, 3182, 3185, 3204, 3217
Zero-point energy: 731 kJ/mol
Entropy at 298.15 K (vibrations below 60 cm^-1 counted as 60): 540.8 J/(mol K)
Rotational constants (GHz): 1.030, 0.272, 0.248

CCC[C@H](C)OC(=O)Cc1ccc(F)cc1, C13H17FO2

Vibrational wavenumbers, cm⁻¹: 19, 23, 34, 53, 73, 96, 126, 155, 175, 198, 240, 248, 276, 326, 333, 368, 418, 424, 440, 460, 476, 502, 527, 628, 645, 703, 736, 745, 812, 830, 831, 850, 876, 883, 894, 944, 957, 968, 977, 993, 1018, 1036, 1062, 1090, 1110, 1152, 1157, 1166, 1178, 1204, 1223, 1266, 1276, 1291, 1305, 1318, 1325, 1340, 1342, 1381, 1390, 1416, 1419, 1426, 1450, 1478, 1483, 1497, 1498, 1506, 1507, 1514, 1552, 1644, 1658, 1790, 3018, 3032, 3040, 3044, 3059, 3083, 3084, 3098, 3108, 3114, 3127, 3132, 3147, 3188, 3189, 3216, 3217
Zero-point energy: 727 kJ/mol
Entropy at 298.15 K (vibrations below 60 cm^-1 counted as 60): 539.0 J/(mol K)
Rotational constants (GHz): 0.777, 0.351, 0.289

CC(=O)Oc1cc(=O)c2ccccc2o1, C11H8O4

Vibrational wavenumbers, cm⁻¹: 43, 58, 63, 98, 122, 161, 206, 274, 298, 304, 357, 437, 468, 498, 532, 545, 576, 585, 632, 652, 683, 734, 770, 780, 789, 851, 885, 887, 901, 983, 996, 1009, 1030, 1049, 1072, 1104, 1142, 1169, 1206, 1223, 1248, 1269, 1320, 1354, 1405, 1418, 1480, 1486, 1503, 1512, 1626, 1662, 1697, 1727, 1850, 3070, 3146, 3187, 3193, 3204, 3213, 3219, 3241
Zero-point energy: 444 kJ/mol
Entropy at 298.15 K (vibrations below 60 cm^-1 counted as 60): 467.7 J/(mol K)
Rotational constants (GHz): 1.235, 0.402, 0.323

N#CCC(=O)C(=O)C#N, C5H2N2O2

Vibrational wavenumbers, cm⁻¹: 42, 55, 97, 165, 228, 234, 337, 372, 394, 431, 493, 666, 689, 803, 908, 940, 1010, 1220, 1231, 1378, 1438, 1754, 1798, 2272, 2315, 3067, 3108
Zero-point energy: 164 kJ/mol
Entropy at 298.15 K (vibrations below 60 cm^-1 counted as 60): 394.1 J/(mol K)
Rotational constants (GHz): 4.420, 0.905, 0.755